**Conformers (calculated, isolated molecules, atoms numbered as in the SMILES, hydrogens last, from a machine-learned potential, ±0.4 kJ/mol)**

O=C(O)[C@@H](NOC(F)(F)F)C1CC1

{"conformer": "1", "shape": "O1-C2-O3-H14 0°; O1-C2-C4-N5 24°; C2-C4-N5-O6 67°; C4-N5-O6-C7 134°; N5-O6-C7-F8 60°", "energy_above_the_lowest_kj_per_mol": 0.0}
{"conformer": "2", "shape": "O1-C2-O3-H14 -1°; O1-C2-C4-N5 -38°; C2-C4-N5-O6 167°; C4-N5-O6-C7 119°; N5-O6-C7-F8 -178°", "energy_above_the_lowest_kj_per_mol": 0.4}
{"conformer": "3", "shape": "O1-C2-O3-H14 0°; O1-C2-C4-N5 -41°; C2-C4-N5-O6 174°; C4-N5-O6-C7 122°; N5-O6-C7-F8 -60°", "energy_above_the_lowest_kj_per_mol": 2.4}
{"conformer": "4", "shape": "O1-C2-O3-H14 -1°; O1-C2-C4-N5 155°; C2-C4-N5-O6 -65°; C4-N5-O6-C7 -121°; N5-O6-C7-F8 178°", "energy_above_the_lowest_kj_per_mol": 3.4}
{"conformer": "5", "shape": "O1-C2-O3-H14 -1°; O1-C2-C4-N5 136°; C2-C4-N5-O6 177°; C4-N5-O6-C7 121°; N5-O6-C7-F8 -179°", "energy_above_the_lowest_kj_per_mol": 4.5}

OCCN1CCCC[C@@H]2N[C@@H]21

{"conformer": "1", "shape": "H12-O1-C2-C3 67°; O1-C2-C3-N4 -53°; C2-C3-N4-C5 178°; hydrogen bond O1-H···N10 2.14 Å", "energy_above_the_lowest_kj_per_mol": 0.0}
{"conformer": "2", "shape": "H12-O1-C2-C3 -35°; O1-C2-C3-N4 57°; C2-C3-N4-C5 82°; hydrogen bond O1-H···N4 2.25 Å", "energy_above_the_lowest_kj_per_mol": 6.2}
{"conformer": "3", "shape": "H12-O1-C2-C3 -74°; O1-C2-C3-N4 78°; C2-C3-N4-C5 173°; hydrogen bond O1-H···N10 2.06 Å", "energy_above_the_lowest_kj_per_mol": 17.9}
{"conformer": "4", "shape": "H12-O1-C2-C3 -169°; O1-C2-C3-N4 86°; C2-C3-N4-C5 177°", "energy_above_the_lowest_kj_per_mol": 19.5}
{"conformer": "5", "shape": "H12-O1-C2-C3 -178°; O1-C2-C3-N4 -175°; C2-C3-N4-C5 169°", "energy_above_the_lowest_kj_per_mol": 19.5}

OCCN1CCCC[C@@H]2N[C@H]21

{"conformer": "1", "shape": "H12-O1-C2-C3 66°; O1-C2-C3-N4 -68°; C2-C3-N4-C5 -164°; hydrogen bond O1-H···N10 2.00 Å", "energy_above_the_lowest_kj_per_mol": 0.0}
{"conformer": "2", "shape": "H12-O1-C2-C3 -70°; O1-C2-C3-N4 53°; C2-C3-N4-C5 172°; hydrogen bond O1-H···N10 2.24 Å", "energy_above_the_lowest_kj_per_mol": 3.5}
{"conformer": "3", "shape": "H12-O1-C2-C3 37°; O1-C2-C3-N4 -53°; C2-C3-N4-C5 -77°; hydrogen bond O1-H···N4 2.22 Å", "energy_above_the_lowest_kj_per_mol": 6.3}
{"conformer": "4", "shape": "H12-O1-C2-C3 33°; O1-C2-C3-N4 -53°; C2-C3-N4-C5 -77°; hydrogen bond O1-H···N4 2.21 Å", "energy_above_the_lowest_kj_per_mol": 8.6}
{"conformer": "5", "shape": "H12-O1-C2-C3 71°; O1-C2-C3-N4 177°; C2-C3-N4-C5 -174°", "energy_above_the_lowest_kj_per_mol": 15.1}